Bond dissociation enthalpy by substituent, computed (gas phase, 298.15 K, ±0.02 eV)

{"substituent": "4-methoxyphenyl", "molecule": "COc1ccc(CC(=O)C(=O)CCCl)cc1", "product": "[CH2]c1ccc(OC)cc1 + O=[C]C(=O)CCCl", "bond_dissociation_enthalpy_ev": 3.158}
{"substituent": "cyano", "molecule": "N#CCC(=O)C(=O)CCCl", "product": "[CH2]C#N + O=[C]C(=O)CCCl", "bond_dissociation_enthalpy_ev": 3.197}
{"substituent": "amino", "molecule": "NCC(=O)C(=O)CCCl", "product": "[CH2]N + O=[C]C(=O)CCCl", "bond_dissociation_enthalpy_ev": 3.354}
{"substituent": "acetyl", "molecule": "CC(=O)CC(=O)C(=O)CCCl", "product": "[CH2]C(C)=O + O=[C]C(=O)CCCl", "bond_dissociation_enthalpy_ev": 3.417}
{"substituent": "carboxy", "molecule": "O=C(O)CC(=O)C(=O)CCCl", "product": "[CH2]C(=O)O + O=[C]C(=O)CCCl", "bond_dissociation_enthalpy_ev": 3.442}
{"substituent": "dimethylphosphino", "molecule": "CP(C)CC(=O)C(=O)CCCl", "product": "[CH2]P(C)C + O=[C]C(=O)CCCl", "bond_dissociation_enthalpy_ev": 3.511}
{"substituent": "H", "molecule": "CC(=O)C(=O)CCCl", "product": "[CH3] + O=[C]C(=O)CCCl", "bond_dissociation_enthalpy_ev": 3.703}